Bond lengths and angles (calculated, gas phase, atoms numbered as in the SMILES, hydrogens last)

NS(=O)(=O)c1nnn(CN(/C=N\O)c2cnoc2)n1

| bond | length (Å) |
| --- | --- |
| N1-S2 | 1.616 |
| S2=O3 | 1.419 |
| S2=O4 | 1.419 |
| S2-C5 | 1.771 |
| C5:N6 | 1.348 |
| N6:N7 | 1.311 |
| N7:N8 | 1.322 |
| N8-C9 | 1.467 |
| C9-N10 | 1.432 |
| N10-C11 | 1.396 |
| C11=N12 | 1.278 |
| N12-O13 | 1.401 |
| N10-C14 | 1.407 |
| C14:C15 | 1.422 |
| C15:N16 | 1.305 |
| N16:O17 | 1.387 |
| O17:C18 | 1.341 |
| N8:N19 | 1.324 |
| N19:C5 | 1.323 |
| C18:C14 | 1.360 |
| N1-H20 | 1.009 |
| N1-H21 | 1.010 |
| C9-H22 | 1.086 |
| C9-H23 | 1.082 |
| C11-H24 | 1.082 |
| O13-H25 | 0.959 |
| C15-H26 | 1.078 |
| C18-H27 | 1.075 |

| angle | value (degrees) |
| --- | --- |
| N1-S2-O3 | 107.8 |
| N1-S2-O4 | 107.5 |
| N1-S2-C5 | 104.3 |
| O3-S2-O4 | 122.9 |
| O3-S2-C5 | 106.8 |
| O4-S2-C5 | 106.1 |
| S2-C5-N6 | 123.3 |
| S2-C5-N19 | 123.5 |
| N6-C5-N19 | 113.1 |
| C5-N6-N7 | 105.6 |
| N6-N7-N8 | 106.1 |
| N7-N8-C9 | 122.4 |
| N7-N8-N19 | 114.2 |
| C9-N8-N19 | 123.4 |

O=C(Cc1nonc1NO)c1cccc(COc2ccccc2)n1

| bond | length (Å) |
| --- | --- |
| O1=C2 | 1.217 |
| C2-C3 | 1.519 |
| C3-C4 | 1.494 |
| C4:N5 | 1.301 |
| N5:O6 | 1.367 |
| O6:N7 | 1.377 |
| N7:C8 | 1.300 |
| C8-N9 | 1.390 |
| N9-O10 | 1.425 |
| C2-C11 | 1.494 |
| C11:C12 | 1.390 |
| C12:C13 | 1.388 |
| C13:C14 | 1.387 |
| C14:C15 | 1.394 |
| C15-C16 | 1.509 |
| C16-O17 | 1.412 |
| O17-C18 | 1.368 |
| C18:C19 | 1.392 |
| C19:C20 | 1.395 |
| C20:C21 | 1.386 |
| C21:C22 | 1.394 |
| C22:C23 | 1.385 |
| C15:N24 | 1.331 |
| C8:C4 | 1.428 |
| N24:C11 | 1.338 |
| C23:C18 | 1.395 |
| C3-H25 | 1.086 |
| C3-H26 | 1.088 |
| N9-H27 | 1.012 |
| O10-H28 | 0.969 |
| C12-H29 | 1.079 |
| C13-H30 | 1.080 |
| C14-H31 | 1.080 |
| C16-H32 | 1.091 |
| C16-H33 | 1.089 |
| C19-H34 | 1.079 |
| C20-H35 | 1.081 |
| C21-H36 | 1.080 |
| C22-H37 | 1.081 |
| C23-H38 | 1.080 |

| angle | value (degrees) |
| --- | --- |
| O1-C2-C3 | 121.6 |
| O1-C2-C11 | 120.5 |
| C3-C2-C11 | 117.8 |
| C2-C3-C4 | 110.1 |
| C3-C4-N5 | 123.0 |
| C3-C4-C8 | 129.1 |
| N5-C4-C8 | 107.9 |
| C4-N5-O6 | 106.4 |
| N5-O6-N7 | 111.1 |
| O6-N7-C8 | 105.1 |
| N7-C8-N9 | 123.5 |
| N7-C8-C4 | 109.5 |
| N9-C8-C4 | 126.7 |
| C8-N9-O10 | 110.2 |

NC[C@@H](N)C(=O)NCS

| bond | length (Å) |
| --- | --- |
| N1-C2 | 1.463 |
| C2-C3 | 1.525 |
| C3-N4 | 1.459 |
| C3-C5 | 1.528 |
| C5=O6 | 1.224 |
| C5-N7 | 1.348 |
| N7-C8 | 1.433 |
| C8-S9 | 1.822 |
| N1-H10 | 1.012 |
| N1-H11 | 1.010 |
| C2-H12 | 1.090 |
| C2-H13 | 1.091 |
| C3-H14 | 1.093 |
| N4-H15 | 1.010 |
| N4-H16 | 1.015 |
| N7-H17 | 1.008 |
| C8-H18 | 1.086 |
| C8-H19 | 1.085 |
| S9-H20 | 1.338 |

| angle | value (degrees) |
| --- | --- |
| N1-C2-C3 | 108.7 |
| C2-C3-N4 | 114.1 |
| C2-C3-C5 | 109.0 |
| N4-C3-C5 | 110.6 |
| C3-C5-O6 | 121.8 |
| C3-C5-N7 | 115.3 |
| O6-C5-N7 | 122.9 |
| C5-N7-C8 | 120.4 |
| N7-C8-S9 | 114.6 |

NCc1cccc(/C=C/CC2CC2)c1

| bond | length (Å) |
| --- | --- |
| N1-C2 | 1.465 |
| C2-C3 | 1.508 |
| C3:C4 | 1.397 |
| C4:C5 | 1.388 |
| C5:C6 | 1.390 |
| C6:C7 | 1.397 |
| C7-C8 | 1.468 |
| C8=C9 | 1.337 |
| C9-C10 | 1.496 |
| C10-C11 | 1.509 |
| C11-C12 | 1.500 |
| C12-C13 | 1.506 |
| C7:C14 | 1.400 |
| C14:C3 | 1.390 |
| C13-C11 | 1.502 |
| N1-H15 | 1.012 |
| N1-H16 | 1.013 |
| C2-H17 | 1.090 |
| C2-H18 | 1.090 |
| C4-H19 | 1.083 |
| C5-H20 | 1.081 |
| C6-H21 | 1.082 |
| C8-H22 | 1.086 |
| C9-H23 | 1.085 |
| C10-H24 | 1.092 |
| C10-H25 | 1.095 |
| C11-H26 | 1.082 |
| C12-H27 | 1.079 |
| C12-H28 | 1.080 |
| C13-H29 | 1.079 |
| C13-H30 | 1.081 |
| C14-H31 | 1.083 |

| angle | value (degrees) |
| --- | --- |
| N1-C2-C3 | 114.8 |
| C2-C3-C4 | 120.4 |
| C2-C3-C14 | 120.5 |
| C4-C3-C14 | 119.0 |
| C3-C4-C5 | 120.3 |
| C4-C5-C6 | 120.1 |
| C5-C6-C7 | 120.8 |
| C6-C7-C8 | 119.0 |
| C6-C7-C14 | 118.2 |
| C8-C7-C14 | 122.7 |
| C7-C8-C9 | 126.3 |
| C8-C9-C10 | 124.1 |
| C9-C10-C11 | 112.0 |
| C10-C11-C12 | 119.5 |

CC#CCC(=O)COC(F)(F)F

| bond | length (Å) |
| --- | --- |
| C1-C2 | 1.459 |
| C2#C3 | 1.206 |
| C3-C4 | 1.461 |
| C4-C5 | 1.518 |
| C5=O6 | 1.206 |
| C5-C7 | 1.517 |
| C7-O8 | 1.431 |
| O8-C9 | 1.340 |
| C9-F10 | 1.337 |
| C9-F11 | 1.318 |
| C9-F12 | 1.337 |
| C1-H13 | 1.089 |
| C1-H14 | 1.088 |
| C1-H15 | 1.088 |
| C4-H16 | 1.092 |
| C4-H17 | 1.088 |
| C7-H18 | 1.087 |
| C7-H19 | 1.091 |

| angle | value (degrees) |
| --- | --- |
| C1-C2-C3 | 179.1 |
| C2-C3-C4 | 176.6 |
| C3-C4-C5 | 111.0 |
| C4-C5-O6 | 122.8 |
| C4-C5-C7 | 117.6 |
| O6-C5-C7 | 119.6 |
| C5-C7-O8 | 108.6 |
| C7-O8-C9 | 115.1 |
| O8-C9-F10 | 112.3 |
| O8-C9-F11 | 108.3 |
| O8-C9-F12 | 112.6 |
| F10-C9-F11 | 108.6 |
| F10-C9-F12 | 106.5 |
| F11-C9-F12 | 108.4 |

CC(=O)NCN(C)[C@@H]1CCSC1

| bond | length (Å) |
| --- | --- |
| C1-C2 | 1.509 |
| C2=O3 | 1.219 |
| C2-N4 | 1.361 |
| N4-C5 | 1.458 |
| C5-N6 | 1.447 |
| N6-C7 | 1.455 |
| N6-C8 | 1.462 |
| C8-C9 | 1.525 |
| C9-C10 | 1.520 |
| C10-S11 | 1.826 |
| S11-C12 | 1.817 |
| C12-C8 | 1.528 |
| C1-H13 | 1.089 |
| C1-H14 | 1.088 |
| C1-H15 | 1.086 |
| N4-H16 | 1.003 |
| C5-H17 | 1.085 |
| C5-H18 | 1.089 |
| C7-H19 | 1.090 |
| C7-H20 | 1.087 |
| C7-H21 | 1.100 |
| C8-H22 | 1.102 |
| C9-H23 | 1.092 |
| C9-H24 | 1.087 |
| C10-H25 | 1.087 |
| C10-H26 | 1.088 |
| C12-H27 | 1.087 |
| C12-H28 | 1.090 |

| angle | value (degrees) |
| --- | --- |
| C1-C2-O3 | 121.8 |
| C1-C2-N4 | 115.5 |
| O3-C2-N4 | 122.7 |
| C2-N4-C5 | 123.0 |
| N4-C5-N6 | 115.8 |
| C5-N6-C7 | 110.7 |
| C5-N6-C8 | 113.4 |
| C7-N6-C8 | 112.3 |
| N6-C8-C9 | 112.7 |
| N6-C8-C12 | 111.1 |
| C9-C8-C12 | 105.0 |
| C8-C9-C10 | 106.3 |
| C9-C10-S11 | 106.2 |
| C10-S11-C12 | 93.8 |